Calculated vibrations (isolated molecules, harmonic)

**COC(=O)[C@H]1C[C@H](OC(C)=O)OC1=O, C8H10O6**

Frequencies (harmonic, cm-1): 36, 40, 51, 59, 91, 102, 133, 152, 184, 213, 221, 275, 353, 382, 436, 491, 530, 548, 600, 658, 679, 719, 767, 801, 854, 908, 934, 957, 1001, 1028, 1036, 1053, 1072, 1114, 1118, 1160, 1186, 1210, 1217, 1237, 1257, 1294, 1330, 1377, 1398, 1406, 1420, 1480, 1481, 1488, 1496, 1498, 1507, 1798, 1828, 1866, 3066, 3071, 3091, 3101, 3143, 3156, 3158, 3168, 3185, 3189
Zero-point energy: 115.6 kcal/mol
Entropy at 298.15 K (vibrations below 60 cm^-1 counted as 60): 502.5 J/(mol K)
Rotational constants (GHz): 1.806, 0.325, 0.320

**CC(C)(C)C/C=N/CCN, C8H18N2**

Frequencies (harmonic, cm-1): 20, 45, 93, 121, 125, 222, 252, 268, 276, 290, 297, 325, 347, 360, 394, 409, 477, 531, 577, 750, 841, 868, 900, 919, 942, 951, 954, 961, 978, 1022, 1054, 1073, 1096, 1121, 1145, 1193, 1220, 1238, 1253, 1283, 1320, 1337, 1342, 1373, 1402, 1404, 1409, 1430, 1432, 1475, 1486, 1487, 1490, 1493, 1511, 1514, 1517, 1523, 1651, 1724, 2972, 2985, 2995, 3022, 3023, 3025, 3030, 3071, 3083, 3091, 3099, 3102, 3103, 3105, 3107, 3109, 3508, 3597
Zero-point energy: 160.9 kcal/mol
Entropy at 298.15 K (vibrations below 60 cm^-1 counted as 60): 456.5 J/(mol K)
Rotational constants (GHz): 2.597, 0.558, 0.535

**CC(C)(C)C/C=N\CCN, C8H18N2**

Frequencies (harmonic, cm-1): 17, 46, 81, 134, 188, 208, 241, 254, 287, 291, 316, 336, 350, 396, 405, 417, 480, 539, 617, 744, 845, 850, 887, 914, 941, 950, 953, 962, 964, 1002, 1025, 1061, 1095, 1105, 1134, 1188, 1218, 1236, 1256, 1280, 1319, 1337, 1348, 1380, 1403, 1405, 1422, 1430, 1438, 1464, 1484, 1488, 1493, 1494, 1512, 1513, 1516, 1524, 1652, 1709, 2991, 3018, 3022, 3024, 3024, 3030, 3072, 3078, 3087, 3098, 3099, 3100, 3104, 3105, 3107, 3112, 3497, 3585
Zero-point energy: 161.1 kcal/mol
Entropy at 298.15 K (vibrations below 60 cm^-1 counted as 60): 452.3 J/(mol K)
Rotational constants (GHz): 2.578, 0.589, 0.575